Bond strengths of C=CCCOOC(C)=O, computed (isolated molecules, 298.15 K, some bonds left out, ±0.5 kcal/mol)

bond	radicals formed	bond dissociation enthalpy (kcal/mol)
C-H	[CH]=CCCOOC(C)=O + hydrogen atom, [H]	110.9
C-H	C=[C]CCOOC(C)=O + hydrogen atom, [H]	108.0
C-C	vinyl radical, [CH]=C + [CH2]COOC(C)=O	101.4
C-H	[CH2]C(=O)OOCCC=C + hydrogen atom, [H]	98.9
C-H	C=C[CH]COOC(C)=O + hydrogen atom, [H]	85.7
C-O	C=CCCO[O] + acetyl radical, C[C]=O	77.6
C-O	[CH2]CC=C + CC(=O)O[O]	76.5
O-O	C=CCC[O] + CC([O])=O	36.4